Distorted molecules, calculated positions (nm) and forces (kJ/mol/nm, ±9). Atoms in the order of the SMILES, hydrogens last

# CC(=O)COC(=O)OCCc1ccccc1

Energy above the relaxed shape: 287.3 kJ/mol

| atom | x (nm) | y (nm) | z (nm) | Fx (kJ/mol/nm) | Fy (kJ/mol/nm) | Fz (kJ/mol/nm) |
| --- | --- | --- | --- | --- | --- | --- |
| C1 | -0.0841 | -0.2063 | -0.4119 | 714 | 11567 | -4952 |
| C2 | -0.2175 | -0.1254 | -0.4025 | 553 | 1575 | -3584 |
| O3 | -0.2636 | -0.0633 | -0.5031 | 1168 | -1912 | 3053 |
| C4 | -0.2881 | -0.1135 | -0.2714 | -1431 | -2345 | -1067 |
| O5 | -0.2222 | -0.1758 | -0.1638 | 1056 | -194 | 1019 |
| C6 | -0.1199 | -0.1033 | -0.1088 | -2604 | 5050 | -4351 |
| O7 | -0.0980 | 0.0134 | -0.1548 | 162 | -3203 | 1449 |
| O8 | -0.0689 | -0.1586 | -0.0094 | 1374 | -1092 | 1917 |
| C9 | 0.0367 | -0.0797 | 0.0575 | -3509 | -2874 | 3973 |
| C10 | -0.0296 | 0.0229 | 0.1622 | -3667 | -3308 | -3100 |
| C11 | 0.0789 | 0.0903 | 0.2151 | 3379 | 2421 | 4221 |
| C12 | 0.1396 | 0.2014 | 0.1516 | -173 | -781 | 799 |
| C13 | 0.2418 | 0.2699 | 0.2087 | 2015 | 1385 | 1964 |
| C14 | 0.2928 | 0.2335 | 0.3440 | 1987 | 3661 | -2875 |
| C15 | 0.2366 | 0.1321 | 0.4051 | -1653 | -3620 | 1580 |
| C16 | 0.1286 | 0.0587 | 0.3441 | 305 | 175 | -359 |
| H17 | -0.0089 | -0.1367 | -0.3611 | -860 | -1061 | -268 |
| H18 | -0.0916 | -0.2858 | -0.3702 | -503 | -9436 | 4674 |
| H19 | -0.0503 | -0.2040 | -0.5182 | -563 | -492 | 838 |
| H20 | -0.3170 | -0.0138 | -0.2568 | -152 | 1285 | 509 |
| H21 | -0.3826 | -0.1754 | -0.2890 | 1049 | 742 | 521 |
| H22 | 0.0942 | -0.0386 | -0.0126 | 2128 | 1917 | -2509 |
| H23 | 0.0863 | -0.1646 | 0.1090 | 112 | 991 | -19 |
| H24 | -0.0968 | 0.0871 | 0.0985 | 634 | -414 | 647 |
| H25 | -0.0998 | -0.0333 | 0.2366 | 1532 | 820 | -1200 |
| H26 | 0.0991 | 0.2345 | 0.0610 | -417 | 384 | -1306 |
| H27 | 0.2845 | 0.3614 | 0.1582 | -494 | -1213 | 577 |
| H28 | 0.3818 | 0.2888 | 0.3940 | -1684 | -823 | -1167 |
| H29 | 0.2774 | 0.0944 | 0.5014 | -530 | 402 | -660 |
| H30 | 0.0862 | -0.0255 | 0.4004 | 74 | 396 | -328 |

Bond to hydrogen, length, relaxed length, force on H away from its neighbour:
C1–H17 0.1144 0.1091 -1330
C1–H18 0.0901 0.1090 10533
C1–H19 0.1116 0.1085 -979
C4–H20 0.1048 0.1087 1335
C4–H21 0.1143 0.1086 -1349
C9–H22 0.0995 0.1088 3787
C9–H23 0.1110 0.1086 -717
C10–H24 0.1127 0.1089 -980
C10–H25 0.1167 0.1090 -2081
C12–H26 0.1046 0.1083 1414
C13–H27 0.1129 0.1080 -1428
C14–H28 0.1161 0.1081 -2186
C15–H29 0.1112 0.1081 -903
C16–H30 0.1098 0.1083 -500

# FCNC(=S)Nc1ccc(Cl)cc1

Energy above the relaxed shape: 82.7 kJ/mol

| atom | x (nm) | y (nm) | z (nm) | Fx (kJ/mol/nm) | Fy (kJ/mol/nm) | Fz (kJ/mol/nm) |
| --- | --- | --- | --- | --- | --- | --- |
| F1 | -0.1203 | -0.3313 | -0.1440 | 24 | 9 | 12 |
| C2 | 0.0134 | -0.3154 | -0.1097 | -17 | 2 | -13 |
| N3 | 0.0326 | -0.1948 | -0.0383 | -11 | -15 | 12 |
| C4 | 0.0262 | -0.1860 | 0.0976 | -12 | -67 | -33 |
| S5 | 0.0290 | -0.3159 | 0.2004 | 1 | 23 | -9 |
| N6 | 0.0225 | -0.0591 | 0.1467 | 1 | 82 | 10 |
| C7 | 0.0051 | 0.0614 | 0.0749 | -8 | -13 | 30 |
| C8 | 0.0932 | 0.1671 | 0.0969 | -113 | -129 | -21 |
| C9 | 0.0755 | 0.2881 | 0.0313 | -38 | 833 | -412 |
| C10 | -0.0294 | 0.3019 | -0.0587 | -223 | 1636 | -900 |
| Cl11 | -0.0549 | 0.4816 | -0.1590 | 444 | -3114 | 1737 |
| C12 | -0.1178 | 0.1975 | -0.0820 | -208 | 737 | -485 |
| C13 | -0.1015 | 0.0776 | -0.0137 | 143 | -5 | 87 |
| H14 | 0.0424 | -0.3991 | -0.0471 | 1 | 1 | 4 |
| H15 | 0.0695 | -0.3121 | -0.2027 | 0 | 0 | -4 |
| H16 | 0.0311 | -0.1091 | -0.0911 | 6 | -4 | -9 |
| H17 | 0.0329 | -0.0548 | 0.2468 | 6 | 11 | -8 |
| H18 | 0.1758 | 0.1540 | 0.1654 | 13 | 42 | -8 |
| H19 | 0.1432 | 0.3705 | 0.0482 | 19 | -20 | 25 |
| H20 | -0.1999 | 0.2107 | -0.1509 | -6 | -33 | 14 |
| H21 | -0.1723 | -0.0029 | -0.0278 | -23 | 22 | -28 |

Bond to hydrogen, length, relaxed length, force on H away from its neighbour:
C2–H14 0.1085 0.1085 2
C2–H15 0.1087 0.1087 3
N3–H16 0.1007 0.1007 1
N6–H17 0.1007 0.1007 -7
C8–H18 0.1081 0.1081 0
C9–H19 0.1080 0.1080 1
C12–H20 0.1080 0.1080 -8
C13–H21 0.1081 0.1081 2

# NC[C@H](Cl)C(=O)O

Energy above the relaxed shape: 233.3 kJ/mol

| atom | x (nm) | y (nm) | z (nm) | Fx (kJ/mol/nm) | Fy (kJ/mol/nm) | Fz (kJ/mol/nm) |
| --- | --- | --- | --- | --- | --- | --- |
| N1 | -0.0953 | -0.0300 | 0.1376 | 2861 | 15 | -7564 |
| C2 | -0.0427 | 0.0984 | 0.0378 | -116 | -3088 | 1405 |
| C3 | 0.0120 | 0.0373 | -0.0993 | -1687 | -999 | 2451 |
| Cl4 | -0.1257 | -0.0459 | -0.1736 | -698 | -179 | -508 |
| C5 | 0.1211 | -0.0711 | -0.0882 | 4009 | 9480 | -10634 |
| O6 | 0.2181 | -0.0506 | -0.1751 | -3673 | -1571 | 3083 |
| O7 | 0.1269 | -0.1426 | 0.0034 | 1858 | -7055 | 6415 |
| H8 | -0.1036 | 0.0028 | 0.2227 | -975 | 1917 | 4886 |
| H9 | -0.1766 | -0.0685 | 0.0937 | -533 | 113 | 294 |
| H10 | 0.0436 | 0.1333 | 0.0966 | -523 | 409 | -326 |
| H11 | -0.1293 | 0.1668 | 0.0293 | 895 | -233 | -272 |
| H12 | 0.0433 | 0.1128 | -0.1648 | 513 | 859 | -759 |
| H13 | 0.0573 | -0.1330 | 0.0657 | -1931 | 333 | 1530 |

Bond to hydrogen, length, relaxed length, force on H away from its neighbour:
N1–H8 0.0916 0.1010 5315
N1–H9 0.1001 0.1012 261
C2–H10 0.1101 0.1091 -454
C2–H11 0.1107 0.1091 -823
C3–H12 0.1047 0.1084 1247
O7–H13 0.0939 0.0987 2480

# Nc1ccc(-c2ccc([N+](=O)[O-])s2)cc1

Energy above the relaxed shape: 695.4 kJ/mol

| atom | x (nm) | y (nm) | z (nm) | Fx (kJ/mol/nm) | Fy (kJ/mol/nm) | Fz (kJ/mol/nm) |
| --- | --- | --- | --- | --- | --- | --- |
| N1 | 0.0134 | -0.2788 | 0.3751 | 1272 | 511 | 637 |
| C2 | 0.0335 | -0.1936 | 0.2644 | -3548 | 3192 | -121 |
| C3 | 0.0858 | -0.2267 | 0.1389 | -1362 | 2397 | -791 |
| C4 | 0.0649 | -0.1381 | 0.0264 | 1541 | -2567 | 900 |
| C5 | 0.0008 | -0.0153 | 0.0358 | 1270 | -477 | -2821 |
| C6 | -0.0031 | 0.0680 | -0.0849 | -765 | 540 | 2385 |
| C7 | -0.0210 | 0.2022 | -0.0783 | 881 | 2345 | -1670 |
| C8 | -0.0264 | 0.2446 | -0.2233 | -1382 | 19602 | 15334 |
| C9 | -0.0230 | 0.1590 | -0.2976 | -859 | -3948 | -17772 |
| N10 | -0.0330 | 0.1752 | -0.4607 | 1328 | -3430 | 7412 |
| O11 | -0.0105 | 0.0778 | -0.5181 | 311 | -4862 | -2964 |
| O12 | -0.0358 | 0.2807 | -0.4969 | -1032 | 8369 | -3059 |
| S13 | -0.0150 | 0.0225 | -0.2444 | 1055 | -13562 | 2447 |
| C14 | -0.0539 | 0.0306 | 0.1493 | 3286 | -8987 | 4384 |
| C15 | -0.0478 | -0.0707 | 0.2679 | 4867 | 26 | -7717 |
| H16 | 0.0906 | -0.3455 | 0.3711 | -437 | 5 | 831 |
| H17 | 0.0087 | -0.2247 | 0.4673 | 361 | -1233 | -1885 |
| H18 | 0.1210 | -0.3226 | 0.1199 | 935 | -1402 | -223 |
| H19 | 0.1112 | -0.1776 | -0.0694 | -805 | 887 | 1070 |
| H20 | -0.0089 | 0.2760 | 0.0090 | -358 | -1481 | -1440 |
| H21 | -0.0421 | 0.3620 | -0.2320 | 462 | -2590 | -640 |
| H22 | -0.1104 | 0.1055 | 0.1630 | -3723 | 5376 | 609 |
| H23 | -0.1044 | -0.0435 | 0.3399 | -3297 | 1290 | 5095 |

Bond to hydrogen, length, relaxed length, force on H away from its neighbour:
N1–H16 0.1021 0.1006 -366
N1–H17 0.1070 0.1005 -2263
C3–H18 0.1039 0.1081 1651
C4–H19 0.1135 0.1083 -1540
C7–H20 0.1150 0.1079 -2082
C8–H21 0.1188 0.1077 -2574
C14–H22 0.0948 0.1081 6553
C15–H23 0.0955 0.1082 6160

# CC(C)(C)CC(=O)/C=C(\O)c1ccc(F)cc1

Energy above the relaxed shape: 28.4 kJ/mol

| atom | x (nm) | y (nm) | z (nm) | Fx (kJ/mol/nm) | Fy (kJ/mol/nm) | Fz (kJ/mol/nm) |
| --- | --- | --- | --- | --- | --- | --- |
| C1 | -0.3816 | -0.1920 | 0.0542 | -19 | 27 | -11 |
| C2 | -0.2574 | -0.1135 | 0.0957 | 15 | 32 | -4 |
| C3 | -0.1353 | -0.2048 | 0.0870 | 9 | -30 | -7 |
| C4 | -0.2745 | -0.0646 | 0.2393 | -18 | -16 | -27 |
| C5 | -0.2435 | 0.0059 | -0.0016 | -11 | -14 | 12 |
| C6 | -0.1237 | 0.0931 | 0.0254 | -6 | -36 | -45 |
| O7 | -0.1319 | 0.1836 | 0.1103 | -7 | 33 | 36 |
| C8 | -0.0013 | 0.0678 | -0.0462 | 12 | 8 | 12 |
| C9 | 0.1108 | 0.1420 | -0.0209 | 79 | 69 | 84 |
| O10 | 0.1105 | 0.2392 | 0.0691 | -50 | 18 | 44 |
| C11 | 0.2409 | 0.1206 | -0.0866 | -756 | -820 | -1156 |
| C12 | 0.3562 | 0.1732 | -0.0280 | -24 | -185 | -288 |
| C13 | 0.4808 | 0.1521 | -0.0855 | 14 | 18 | 35 |
| C14 | 0.4880 | 0.0790 | -0.2025 | -284 | 2 | 48 |
| F15 | 0.6079 | 0.0581 | -0.2586 | -58 | -12 | -17 |
| C16 | 0.3755 | 0.0270 | -0.2645 | -1642 | -191 | 3 |
| C17 | 0.2447 | 0.0452 | -0.2095 | 5642 | 2421 | 2952 |
| H18 | -0.3723 | -0.2291 | -0.0480 | 7 | -3 | 2 |
| H19 | -0.3960 | -0.2776 | 0.1201 | -7 | -20 | 10 |
| H20 | -0.4708 | -0.1295 | 0.0597 | 12 | -4 | 1 |
| H21 | -0.1198 | -0.2404 | -0.0151 | -6 | 7 | 12 |
| H22 | -0.1494 | -0.2920 | 0.1510 | 2 | 5 | -3 |
| H23 | -0.0445 | -0.1539 | 0.1193 | -2 | 2 | 1 |
| H24 | -0.1878 | -0.0083 | 0.2733 | 18 | 10 | 5 |
| H25 | -0.3617 | 0.0002 | 0.2483 | -2 | 1 | -3 |
| H26 | -0.2882 | -0.1500 | 0.3057 | -4 | -1 | 13 |
| H27 | -0.2382 | -0.0330 | -0.1036 | 3 | 10 | 3 |
| H28 | -0.3322 | 0.0687 | 0.0071 | 3 | -6 | 3 |
| H29 | 0.0025 | -0.0133 | -0.1170 | -16 | -2 | 10 |
| H30 | 0.0178 | 0.2407 | 0.1064 | 3 | 9 | -1 |
| H31 | 0.3475 | 0.2300 | 0.0634 | -43 | -6 | -2 |
| H32 | 0.5711 | 0.1911 | -0.0409 | 0 | 3 | -3 |
| H33 | 0.3858 | -0.0280 | -0.3568 | 154 | -10 | -45 |
| H34 | 0.1633 | 0.0096 | -0.2540 | -3017 | -1318 | -1669 |

Bond to hydrogen, length, relaxed length, force on H away from its neighbour:
C1–H18 0.1091 0.1091 0
C1–H19 0.1090 0.1090 23
C1–H20 0.1091 0.1091 -12
C3–H21 0.1092 0.1092 -14
C3–H22 0.1091 0.1091 -6
C3–H23 0.1090 0.1090 0
C4–H24 0.1088 0.1088 21
C4–H25 0.1090 0.1090 2
C4–H26 0.1090 0.1090 9
C5–H27 0.1093 0.1093 -6
C5–H28 0.1090 0.1090 -6
C8–H29 0.1077 0.1077 -6
O10–H30 0.0999 0.0999 -3
C12–H31 0.1080 0.1080 -1
C13–H32 0.1080 0.1080 0
C16–H33 0.1079 0.1079 58
C17–H34 0.0994 0.1080 3691

# O=C(/C=C/CF)CCc1ccccc1

Energy above the relaxed shape: 54.0 kJ/mol

| atom | x (nm) | y (nm) | z (nm) | Fx (kJ/mol/nm) | Fy (kJ/mol/nm) | Fz (kJ/mol/nm) |
| --- | --- | --- | --- | --- | --- | --- |
| O1 | -0.0183 | 0.1196 | -0.2424 | -1659 | 1749 | -1271 |
| C2 | 0.0425 | 0.0409 | -0.1788 | 1969 | -1550 | 991 |
| C3 | 0.1653 | -0.0248 | -0.2371 | -594 | -1171 | 3075 |
| C4 | 0.2021 | 0.0017 | -0.3573 | 1342 | 745 | -4030 |
| C5 | 0.3214 | -0.0587 | -0.4306 | 523 | 660 | 2493 |
| F6 | 0.3880 | -0.1481 | -0.3438 | -374 | 187 | -635 |
| C7 | 0.0091 | 0.0058 | -0.0362 | 1151 | -1764 | -417 |
| C8 | -0.1093 | 0.0759 | 0.0148 | -1829 | 704 | 704 |
| C9 | -0.1395 | 0.0378 | 0.1591 | 354 | 946 | 378 |
| C10 | -0.2114 | -0.0766 | 0.1878 | -403 | -976 | -1179 |
| C11 | -0.2368 | -0.1178 | 0.3162 | 513 | 1391 | 2474 |
| C12 | -0.1908 | -0.0370 | 0.4267 | 577 | 663 | -3891 |
| C13 | -0.1178 | 0.0825 | 0.3980 | -1212 | -2166 | -21 |
| C14 | -0.0934 | 0.1180 | 0.2677 | -68 | -334 | -1521 |
| H15 | 0.2218 | -0.0973 | -0.1756 | -431 | 467 | -397 |
| H16 | 0.1494 | 0.0759 | -0.4204 | 30 | -431 | 588 |
| H17 | 0.2958 | -0.1094 | -0.5197 | -421 | -628 | -825 |
| H18 | 0.3960 | 0.0184 | -0.4527 | -273 | 20 | -108 |
| H19 | 0.1009 | 0.0225 | 0.0229 | -342 | 77 | -51 |
| H20 | -0.0063 | -0.1061 | -0.0305 | 179 | 915 | -119 |
| H21 | -0.0959 | 0.1843 | 0.0112 | 70 | -76 | -144 |
| H22 | -0.1978 | 0.0541 | -0.0511 | 748 | 138 | 625 |
| H23 | -0.2489 | -0.1402 | 0.1050 | 285 | 541 | 467 |
| H24 | -0.2946 | -0.2056 | 0.3396 | -16 | -181 | -176 |
| H25 | -0.2087 | -0.0665 | 0.5231 | -403 | -580 | 2091 |
| H26 | -0.0812 | 0.1404 | 0.4775 | 364 | 713 | 863 |
| H27 | -0.0366 | 0.2078 | 0.2450 | -81 | -59 | 35 |

Bond to hydrogen, length, relaxed length, force on H away from its neighbour:
C3–H15 0.1106 0.1082 -747
C4–H16 0.1107 0.1084 -638
C5–H17 0.1057 0.1091 1099
C5–H18 0.1095 0.1092 -150
C7–H19 0.1104 0.1095 -300
C7–H20 0.1131 0.1095 -936
C8–H21 0.1093 0.1090 -62
C8–H22 0.1125 0.1090 -982
C10–H23 0.1109 0.1083 -755
C11–H24 0.1077 0.1080 118
C12–H25 0.1024 0.1082 2206
C13–H26 0.1049 0.1081 1174
C14–H27 0.1087 0.1083 -98

# C/N=C(\N)CN

Energy above the relaxed shape: 794.0 kJ/mol

| atom | x (nm) | y (nm) | z (nm) | Fx (kJ/mol/nm) | Fy (kJ/mol/nm) | Fz (kJ/mol/nm) |
| --- | --- | --- | --- | --- | --- | --- |
| C1 | -0.1952 | -0.0841 | -0.0805 | 4855 | -3783 | -10741 |
| N2 | -0.0691 | -0.0168 | -0.1250 | -383 | 1019 | 3359 |
| C3 | 0.0194 | -0.0061 | -0.0275 | -21947 | -16714 | 2559 |
| N4 | 0.0120 | -0.0853 | 0.1003 | -468 | -969 | -5229 |
| C5 | 0.1104 | 0.0619 | -0.0271 | 25954 | 17488 | -4487 |
| N6 | 0.1577 | 0.1376 | 0.0988 | 6558 | -8601 | -2047 |
| H7 | -0.2594 | -0.0867 | -0.0107 | -3916 | 1634 | 5568 |
| H8 | -0.2428 | -0.0949 | -0.1876 | -394 | 969 | 2125 |
| H9 | -0.1689 | -0.1919 | -0.0908 | 265 | -60 | 798 |
| H10 | 0.0456 | -0.0355 | 0.1707 | 2481 | 2654 | 3388 |
| H11 | -0.0757 | -0.1102 | 0.1303 | -2575 | -984 | 37 |
| H12 | 0.2241 | -0.0021 | -0.0708 | -2669 | 1219 | 1465 |
| H13 | 0.1076 | 0.1325 | -0.1298 | 47 | -1262 | 2646 |
| H14 | 0.1129 | 0.2105 | 0.1066 | -6431 | 8879 | 952 |
| H15 | 0.2554 | 0.1788 | 0.0910 | -1378 | -1489 | -392 |

Bond to hydrogen, length, relaxed length, force on H away from its neighbour:
C1–H7 0.0949 0.1096 6702
C1–H8 0.1177 0.1085 -1863
C1–H9 0.1114 0.1095 47
N4–H10 0.0925 0.1007 4906
N4–H11 0.0960 0.1004 2620
C5–H12 0.1376 0.1092 -3238
C5–H13 0.1247 0.1090 -2896
N6–H14 0.0859 0.1013 10973
N6–H15 0.1063 0.1010 -1815